Calculated positions (Å), a relaxed molecule. Atoms in the order of the SMILES, hydrogens last

atom x y z
O1 -1.766 0.610 2.226
C2 -1.491 1.257 1.003
C3 -0.137 0.852 0.421
C4 0.146 1.663 -0.844
C5 1.504 1.374 -1.421
F6 2.471 1.711 -0.523
F7 1.707 2.137 -2.528
C8 -0.078 -0.629 0.181
C9 0.718 -1.549 0.807
C10 0.507 -2.880 0.347
C11 -0.451 -2.947 -0.620
S12 -1.101 -1.402 -0.977
H13 -1.713 -0.338 2.076
H14 -1.491 2.324 1.217
H15 -2.278 1.059 0.265
H16 0.627 1.081 1.166
H17 0.103 2.730 -0.626
H18 -0.597 1.446 -1.614
H19 1.659 0.332 -1.696
H20 1.434 -1.273 1.567
H21 1.040 -3.741 0.717
H22 -0.813 -3.816 -1.142

SMILES: OC[C@H](CC(F)F)c1cccs1